Calculated proton affinities (gas phase, 298.15 K, ±2 kJ/mol)

**C1CNC2CC2C1**

ion formed,atom,proton affinity (kJ/mol)
C1C[NH2+]C2CC2C1,N,949.0

**ONC1CCC(O)NC1**

ion formed,atom,proton affinity (kJ/mol)
ONC1CCC(O)[NH2+]C1,N,954.4
O[NH2+]C1CCC(O)NC1,N,932.5

**COc1ccc(OC)o1**

ion formed,atom,proton affinity (kJ/mol)
COc1ccc([OH+]C)o1,O,766.2

**CSCC=CC(C)=O**

ion formed,atom,proton affinity (kJ/mol)
CSCC=CC(C)=[OH+],O,874.2
C[SH+]CC=CC(C)=O,S,868.1